Enthalpies of isomers of C14H18ClN (calculated, isolated molecules, 298.15 K, ±1.1 kJ/mol):

isomer	enthalpy above the lowest of these (kJ/mol)
CN(C)[C@H]1C=CCC[C@H]1c1ccc(Cl)cc1	9.8
CN(C)[C@H]1C=CCC[C@@H]1c1ccc(Cl)cc1	0.0